# Effects of one substituent, computed (isolated molecules, 298.15 K, from a machine-learned potential, ±0.5 kcal/mol)

## Addition of hydrogen cyanide to the carbonyl group with C#N

| substituent | molecule | product | reaction enthalpy (kcal/mol) |
| --- | --- | --- | --- |
| aminomethyl | NCCC(=O)C[N+](=O)[O-] | N#CC(O)(CCN)C[N+](=O)[O-] | -14.2 |
| trifluoromethyl | O=C(C[N+](=O)[O-])CC(F)(F)F | N#CC(O)(C[N+](=O)[O-])CC(F)(F)F | -11.3 |
| amino | NCC(=O)C[N+](=O)[O-] | N#CC(O)(CN)C[N+](=O)[O-] | -14.3 |
| benzyl | O=C(CCc1ccccc1)C[N+](=O)[O-] | N#CC(O)(CCc1ccccc1)C[N+](=O)[O-] | -12.6 |
| hydroxymethyl | O=C(CCO)C[N+](=O)[O-] | N#CC(O)(CCO)C[N+](=O)[O-] | -11.8 |
| methyl | CCC(=O)C[N+](=O)[O-] | CCC(O)(C#N)C[N+](=O)[O-] | -12.1 |
| methoxy | COCC(=O)C[N+](=O)[O-] | COCC(O)(C#N)C[N+](=O)[O-] | -13.0 |
| H | CC(=O)C[N+](=O)[O-] | CC(O)(C#N)C[N+](=O)[O-] | -12.0 |
| dimethylphosphoryl | CP(C)(=O)CC(=O)C[N+](=O)[O-] | CP(C)(=O)CC(O)(C#N)C[N+](=O)[O-] | -13.0 |
| phenyl | O=C(Cc1ccccc1)C[N+](=O)[O-] | N#CC(O)(Cc1ccccc1)C[N+](=O)[O-] | -12.9 |
| vinyl | C=CCC(=O)C[N+](=O)[O-] | C=CCC(O)(C#N)C[N+](=O)[O-] | -13.3 |
| methylthio | CSCC(=O)C[N+](=O)[O-] | CSCC(O)(C#N)C[N+](=O)[O-] | -12.3 |
| nitrooxy | O=C(CO[N+](=O)[O-])C[N+](=O)[O-] | N#CC(O)(CO[N+](=O)[O-])C[N+](=O)[O-] | -11.6 |
| tert-butyl | CC(C)(C)CC(=O)C[N+](=O)[O-] | CC(C)(C)CC(O)(C#N)C[N+](=O)[O-] | -10.0 |
| dimethylamino | CN(C)CC(=O)C[N+](=O)[O-] | CN(C)CC(O)(C#N)C[N+](=O)[O-] | -11.8 |
| methylperoxy | COOCC(=O)C[N+](=O)[O-] | COOCC(O)(C#N)C[N+](=O)[O-] | -11.7 |
| nitroamino | O=C(CN[N+](=O)[O-])C[N+](=O)[O-] | N#CC(O)(CN[N+](=O)[O-])C[N+](=O)[O-] | -12.2 |
| carboxy | O=C(O)CC(=O)C[N+](=O)[O-] | N#CC(O)(CC(=O)O)C[N+](=O)[O-] | -12.3 |
| ethyl | CCCC(=O)C[N+](=O)[O-] | CCCC(O)(C#N)C[N+](=O)[O-] | -12.3 |
| mercapto | O=C(CS)C[N+](=O)[O-] | N#CC(O)(CS)C[N+](=O)[O-] | -13.6 |
| ethynyl | C#CCC(=O)C[N+](=O)[O-] | C#CCC(O)(C#N)C[N+](=O)[O-] | -13.1 |
| methoxycarbonyl | COC(=O)CC(=O)C[N+](=O)[O-] | COC(=O)CC(O)(C#N)C[N+](=O)[O-] | -13.1 |
| carbamoyl | NC(=O)CC(=O)C[N+](=O)[O-] | N#CC(O)(CC(N)=O)C[N+](=O)[O-] | -13.7 |
| methylsulfonyl | CS(=O)(=O)CC(=O)C[N+](=O)[O-] | CS(=O)(=O)CC(O)(C#N)C[N+](=O)[O-] | -11.7 |
| acetoxy | CC(=O)OCC(=O)C[N+](=O)[O-] | CC(=O)OCC(O)(C#N)C[N+](=O)[O-] | -12.0 |
| hydroxy | O=C(CO)C[N+](=O)[O-] | N#CC(O)(CO)C[N+](=O)[O-] | -13.2 |
| bromo | O=C(CBr)C[N+](=O)[O-] | N#CC(O)(CBr)C[N+](=O)[O-] | -12.6 |
| acetamido | CC(=O)NCC(=O)C[N+](=O)[O-] | CC(=O)NCC(O)(C#N)C[N+](=O)[O-] | -13.1 |
| cyano | N#CCC(=O)C[N+](=O)[O-] | N#CCC(O)(C#N)C[N+](=O)[O-] | -12.8 |
| isopropyl | CC(C)CC(=O)C[N+](=O)[O-] | CC(C)CC(O)(C#N)C[N+](=O)[O-] | -10.9 |
| chloro | O=C(CCl)C[N+](=O)[O-] | N#CC(O)(CCl)C[N+](=O)[O-] | -13.1 |
| cyclopropyl | O=C(CC1CC1)C[N+](=O)[O-] | N#CC(O)(CC1CC1)C[N+](=O)[O-] | -12.9 |
| nitro | O=C(C[N+](=O)[O-])C[N+](=O)[O-] | N#CC(O)(C[N+](=O)[O-])C[N+](=O)[O-] | -13.3 |
| fluoro | O=C(CF)C[N+](=O)[O-] | N#CC(O)(CF)C[N+](=O)[O-] | -13.1 |

## Bond dissociation enthalpy

| substituent | molecule | product | bond dissociation enthalpy (kcal/mol) |
| --- | --- | --- | --- |
| hydroxy | CC(O)CO | [CH3] + O[CH]CO | 86.7 |
| acetoxy | CC(=O)OC(C)CO | CC(=O)O[CH]CO + [CH3] | 91.1 |
| methoxycarbonyl | COC(=O)C(C)CO | COC(=O)[CH]CO + [CH3] | 85.2 |
| ethynyl | C#CC(C)CO | C#C[CH]CO + [CH3] | 80.1 |
| trifluoromethyl | CC(CO)C(F)(F)F | [CH3] + OC[CH]C(F)(F)F | 92.7 |
| fluoro | CC(F)CO | [CH3] + OC[CH]F | 93.7 |
| carboxy | CC(CO)C(=O)O | [CH3] + O=C(O)[CH]CO | 85.1 |
| methylthio | CSC(C)CO | CS[CH]CO + [CH3] | 83.8 |
| isopropyl | CC(C)C(C)CO | CC(C)[CH]CO + [CH3] | 87.6 |
| mercapto | CC(S)CO | [CH3] + OC[CH]S | 84.8 |
| chloro | CC(Cl)CO | [CH3] + OC[CH]Cl | 90.7 |
| phenyl | CC(CO)c1ccccc1 | [CH3] + OC[CH]c1ccccc1 | 79.4 |
| amino | CC(N)CO | [CH3] + N[CH]CO | 84.8 |
| methylsulfonyl | CC(CO)S(C)(=O)=O | [CH3] + CS(=O)(=O)[CH]CO | 91.3 |
| cyano | CC(C#N)CO | [CH3] + N#C[CH]CO | 84.2 |
| benzyl | CC(CO)Cc1ccccc1 | [CH3] + OC[CH]Cc1ccccc1 | 89.4 |
| H | CCCO (1-propanol) | [CH3] + [CH2]CO | 89.7 |
| dimethylamino | CC(CO)N(C)C | [CH3] + CN(C)[CH]CO | 82.0 |
| hydroxymethyl | CC(CO)CO | [CH3] + OC[CH]CO | 90.5 |
| dimethoxyphosphoryl | COP(=O)(OC)C(C)CO | COP(=O)([CH]CO)OC + [CH3] | 88.1 |
| tert-butyl | CC(CO)C(C)(C)C | [CH3] + CC(C)(C)[CH]CO | 87.0 |
| dimethylphosphoryl | CC(CO)P(C)(C)=O | [CH3] + CP(C)(=O)[CH]CO | 87.7 |
| bromo | CC(Br)CO | [CH3] + OC[CH]Br | 91.6 |
| acetamido | CC(=O)NC(C)CO | CC(=O)N[CH]CO + [CH3] | 84.3 |
| formyl | CC(C=O)CO | [CH3] + O=C[CH]CO | 81.6 |
| vinyl | C=CC(C)CO | C=C[CH]CO + [CH3] | 77.2 |
| methyl | CC(C)CO | [CH3] + C[CH]CO | 88.7 |
| azido | CC(CO)N=[N+]=[N-] | [CH3] + [N-]=[N+]=N[CH]CO | 83.9 |
| nitro | CC(CO)[N+](=O)[O-] | [CH3] + O=[N+]([O-])[CH]CO | 90.1 |
| phosphono | CC(CO)P(=O)(O)O | [CH3] + O=P(O)(O)[CH]CO | 89.7 |
| carbamoyl | CC(CO)C(N)=O | [CH3] + NC(=O)[CH]CO | 85.0 |
| cyclopropyl | CC(CO)C1CC1 | [CH3] + OC[CH]C1CC1 | 87.6 |
| methoxy | COC(C)CO | CO[CH]CO + [CH3] | 87.4 |
| ethyl | CCC(C)CO | CC[CH]CO + [CH3] | 88.6 |
| acetyl | CC(=O)C(C)CO | CC(=O)[CH]CO + [CH3] | 82.5 |
| aminomethyl | CC(CN)CO | [CH3] + NC[CH]CO | 90.7 |

## Deprotonation enthalpy

| substituent | molecule | product | deprotonation enthalpy (kcal/mol) |
| --- | --- | --- | --- |
| methylsulfinyl | C=CS(=O)(=O)CCS(C)=O | C=CS(=O)(=O)C[CH-]S(C)=O | 355.5 |
| formyl | C=CS(=O)(=O)CCC=O | C=CS(=O)(=O)C[CH-]C=O | 343.1 |
| methoxycarbonyl | C=CS(=O)(=O)CCC(=O)OC | C=CS(=O)(=O)C[CH-]C(=O)OC | 351.6 |
| cyano | C=CS(=O)(=O)CCC#N | C=CS(=O)(=O)C[CH-]C#N | 352.2 |
| acetyl | C=CS(=O)(=O)CCC(C)=O | C=CS(=O)(=O)C[CH-]C(C)=O | 346.0 |
| nitro | C=CS(=O)(=O)CC[N+](=O)[O-] | C=CS(=O)(=O)C[CH-][N+](=O)[O-] | 337.1 |
| methylsulfonyl | C=CS(=O)(=O)CCS(C)(=O)=O | C=CS(=O)(=O)C[CH-]S(C)(=O)=O | 349.1 |
| carbamoyl | C=CS(=O)(=O)CCC(N)=O | C=CS(=O)(=O)C[CH-]C(N)=O | 353.7 |
| carboxy | C=CS(=O)(=O)CCC(=O)O | C=CS(=O)(=O)C[CH-]C(=O)O | 348.4 |